Bonds broken and formed, calculated (isolated molecules, 298.15 K, bond dissociation enthalpies in kcal/mol, ±0.5 kcal/mol)

NCc1ccc(C=O)[nH]1 + chloromethane (CCl) → methylamine (CN) + O=Cc1ccc(CCl)[nH]1
Broken: N-C in NCc1ccc(C=O)[nH]1 71.1, C-Cl in chloromethane (CCl) 83.6
Formed: N-C in methylamine (CN) 84.2, C-Cl in O=Cc1ccc(CCl)[nH]1 67.4
ΔH = 154.7 - 151.6 = 3.1 kcal/mol

C#CC1CC(CN)CO1 + water (O) → hydroxylamine (NO) + C#CC1CC(C)CO1
Broken: N-C in C#CC1CC(CN)CO1 85.9, O-H in water (O) 118.6
Formed: N-O in hydroxylamine (NO) 63.6, C-H in C#CC1CC(C)CO1 101.4
ΔH = 204.5 - 165.0 = 39.5 kcal/mol